## Proton affinities of N#CC1CC1=O (calculated, gas phase, 298.15 K, ±1.8 kJ/mol)

ion formed	atom	proton affinity (kJ/mol)
[NH+]#CC1CC1=O	N	786.5